Electron affinities of radicals, computed (isolated molecules, 298.15 K, ±0.5 kcal/mol)

| radical | anion | electron affinity (kcal/mol) |
| --- | --- | --- |
| CO[CH]C(=O)N(C)CN(C)C | CO[CH-]C(=O)N(C)CN(C)C | 31.7 |
| CO[CH]C(=O)N(C)CNC(C)=O | CO[CH-]C(=O)N(C)CNC(C)=O | 39.6 |
| COCC(=O)N(C)C[N]C(C)=O | COCC(=O)N(C)C[N-]C(C)=O | 74.4 |
| [CH2]C(=O)NCN(C)C(=O)COC | [CH2-]C(=O)NCN(C)C(=O)COC | 44.1 |
| CO[CH]C(=O)N(C)CSC | CO[CH-]C(=O)N(C)CSC | 35.5 |
| CO[CH]C(=O)N(C)C[N+](=O)[O-] | CO[CH-]C(=O)N(C)C[N+](=O)[O-] | 41.4 |
| CO[CH]C(=O)N(C)Cc1ccccc1 | CO[CH-]C(=O)N(C)Cc1ccccc1 | 33.2 |
| COCCN(C)C(=O)[CH]OC(C)=O | COCCN(C)C(=O)[CH-]OC(C)=O | 39.5 |
| [CH2]C(=O)OCC(=O)N(C)CCOC | [CH2-]C(=O)OCC(=O)N(C)CCOC | 48.6 |
| COCN(C)C(=O)[CH]Br | COCN(C)C(=O)[CH-]Br | 49.6 |
| COCN(C)C(=O)[CH]C(=O)OC | COCN(C)C(=O)[CH-]C(=O)OC | 61.1 |